Bond dissociation enthalpies of CS(=O)(=O)C=CF (computed, isolated molecules, 298.15 K, ±0.019 eV)

bond: radicals formed, bond dissociation enthalpy (eV)
- C-S: methyl radical ([CH3]) + O=[S](=O)C=CF, 3.169
- C-S: C[S](=O)=O + [CH]=CF, 3.598
- C-F: [CH]=CS(C)(=O)=O + fluorine atom ([F]), 5.330
- C-H: [CH2]S(=O)(=O)C=CF + hydrogen atom ([H]), 4.523
- C-H: CS(=O)(=O)[C]=CF + hydrogen atom ([H]), 4.985
- C-H: CS(=O)(=O)C=[C]F + hydrogen atom ([H]), 4.965